**Geometry and vibrations of [SiH3]/C(=C/Cl)C1CC1, C5H9ClSi (calculated, gas phase, Å, at the energy minimum)**

16
[SiH3]/C(=C/Cl)C1CC1
Si -0.2261 -0.7790 1.7566
C 0.6817 -0.4675 0.1554
C 1.7926 -1.1934 -0.0204
Cl 2.8246 -1.0738 -1.4090
C 0.2150 0.5268 -0.8347
C -0.7638 1.6065 -0.4424
C -1.2185 0.4837 -1.3190
H -0.1434 0.3937 2.6492
H -1.6553 -1.0562 1.5058
H 0.3962 -1.9441 2.4112
H 2.1487 -1.9258 0.6874
H 0.9449 0.8029 -1.5818
H -1.1192 1.6258 0.5780
H -0.6251 2.5801 -0.8861
H -1.3861 0.6827 -2.3659
H -1.8662 -0.2625 -0.8841

Vibrational wavenumbers, cm⁻¹: 52, 128, 163, 177, 195, 260, 320, 435, 519, 642, 678, 692, 780, 806, 824, 838, 909, 929, 951, 954, 975, 1009, 1054, 1080, 1138, 1202, 1205, 1236, 1330, 1399, 1478, 1515, 1612, 2247, 2251, 2264, 3143, 3152, 3183, 3213, 3231, 3246
Zero-point energy: 3.311 eV
Entropy at 298.15 K (vibrations below 60 cm^-1 counted as 60): 383.7 J/(mol K)
Rotational constants (GHz): 2.261, 1.214, 0.848